Deprotonation enthalpies of OCc1csc(F)n1 (calculated, isolated molecules, 298.15 K, from a machine-learned potential, ±0.02 eV):

ion formed: atom | deprotonation enthalpy (eV)
[O-]Cc1csc(F)n1: O | 15.802